Conformers of OCCCc1nnn[nH]1 (calculated, isolated molecules, atoms numbered as in the SMILES, hydrogens last, machine-learned potential, ±0.004 eV)

conformer	shape	energy above the lowest (eV)
1	H10-O1-C2-C3 -180°; O1-C2-C3-C4 64°; C2-C3-C4-C5 -91°; C3-C4-C5-N6 -132°; hydrogen bond N9-H···O1 1.95 Å	0.000
2	H10-O1-C2-C3 73°; O1-C2-C3-C4 45°; C2-C3-C4-C5 49°; C3-C4-C5-N6 104°; hydrogen bond N9-H···O1 2.19 Å	0.019
3	H10-O1-C2-C3 -86°; O1-C2-C3-C4 48°; C2-C3-C4-C5 51°; C3-C4-C5-N6 -77°; hydrogen bond O1-H···N6 2.17 Å	0.039
4	H10-O1-C2-C3 -79°; O1-C2-C3-C4 -72°; C2-C3-C4-C5 80°; C3-C4-C5-N6 132°; hydrogen bond N9-H···O1 1.96 Å	0.040